Vibrations of CC(=O)Oc1ccncc1F, C7H6FNO2, calculated (isolated molecules, harmonic)

Vibrational wavenumbers, cm⁻¹: 58, 66, 98, 104, 203, 290, 311, 328, 454, 470, 543, 572, 588, 610, 673, 742, 797, 838, 877, 926, 932, 985, 1028, 1062, 1071, 1194, 1223, 1237, 1264, 1307, 1317, 1410, 1451, 1480, 1487, 1541, 1640, 1642, 1841, 3069, 3145, 3187, 3187, 3192, 3217
Zero-point energy: 76.7 kcal/mol
Entropy at 298.15 K (vibrations below 60 cm^-1 counted as 60): 411.0 J/(mol K)
Rotational constants (GHz): 2.410, 0.808, 0.679